Geometry and vibrations (calculated, isolated molecules, Å, at the energy minimum):

O=S(=O)(c1ccccc1F)[C@H]1CS[C@H](/C=C\[C@@H]2CCCCS2)C1, C17H21FO2S3:

Vibrational wavenumbers, cm⁻¹: 7, 18, 29, 36, 46, 51, 76, 104, 117, 129, 151, 173, 207, 209, 230, 255, 267, 295, 300, 316, 326, 348, 365, 394, 412, 454, 469, 481, 501, 509, 528, 543, 553, 572, 584, 607, 688, 696, 701, 728, 752, 761, 778, 790, 834, 842, 852, 856, 880, 886, 900, 920, 926, 956, 980, 982, 988, 1009, 1030, 1038, 1050, 1057, 1079, 1093, 1096, 1105, 1112, 1140, 1146, 1165, 1174, 1184, 1189, 1196, 1223, 1237, 1250, 1256, 1264, 1275, 1285, 1292, 1294, 1311, 1324, 1329, 1335, 1344, 1361, 1378, 1384, 1392, 1396, 1440, 1470, 1480, 1485, 1488, 1488, 1499, 1505, 1514, 1632, 1648, 1696, 3018, 3021, 3026, 3030, 3036, 3058, 3070, 3074, 3076, 3083, 3092, 3104, 3111, 3118, 3142, 3148, 3163, 3197, 3208, 3217, 3222
Zero-point energy: 9.653 eV
Entropy at 298.15 K (vibrations below 60 cm^-1 counted as 60): 652.6 J/(mol K)
Rotational constants (GHz): 0.337, 0.105, 0.091

44
O=S(=O)(c1ccccc1F)[C@H]1CS[C@H](/C=C\[C@@H]2CCCCS2)C1
O 3.365 2.287 3.290
S 3.176 1.554 2.077
O 4.017 1.809 0.942
C 3.305 -0.176 2.425
C 4.180 -0.953 1.671
C 4.324 -2.306 1.948
C 3.585 -2.887 2.973
C 2.702 -2.125 3.729
C 2.577 -0.778 3.445
F 1.715 -0.049 4.164
C 1.478 1.749 1.572
C 1.207 3.217 1.265
S -0.371 3.202 0.357
C -0.267 1.425 -0.113
C -1.341 0.643 0.569
C -2.350 0.020 -0.047
C -2.601 0.019 -1.526
C -4.073 -0.218 -1.847
C -4.366 -0.223 -3.343
C -3.613 -1.315 -4.094
C -2.106 -1.160 -3.963
S -1.544 -1.278 -2.247
C 1.139 0.976 0.305
H 4.738 -0.473 0.880
H 5.008 -2.905 1.365
H 3.692 -3.941 3.187
H 2.114 -2.553 4.527
H 0.879 1.423 2.422
H 1.102 3.814 2.166
H 1.997 3.632 0.642
H -0.366 1.352 -1.193
H -1.275 0.584 1.650
H -3.050 -0.553 0.550
H -2.291 0.971 -1.964
H -4.375 -1.171 -1.406
H -4.657 0.568 -1.361
H -4.098 0.751 -3.764
H -5.439 -0.345 -3.499
H -3.881 -1.283 -5.152
H -3.905 -2.295 -3.711
H -1.576 -1.947 -4.498
H -1.784 -0.201 -4.374
H 1.860 1.243 -0.469
H 1.168 -0.104 0.449

O=S(=O)(c1ccccc1F)[C@H]1CS[C@@H](/C=C/[C@@H]2CCCCS2)C1, C17H21FO2S3:

Vibrational wavenumbers, cm⁻¹: 16, 18, 25, 42, 48, 61, 83, 102, 108, 136, 154, 168, 205, 210, 220, 248, 268, 286, 297, 312, 320, 352, 362, 372, 401, 441, 458, 473, 490, 504, 520, 531, 550, 572, 602, 632, 672, 696, 698, 729, 739, 759, 779, 822, 831, 843, 845, 860, 886, 895, 905, 925, 926, 974, 981, 995, 1004, 1009, 1028, 1046, 1050, 1064, 1092, 1095, 1104, 1105, 1118, 1146, 1149, 1158, 1174, 1188, 1192, 1217, 1222, 1234, 1248, 1256, 1268, 1277, 1289, 1294, 1306, 1323, 1325, 1329, 1334, 1342, 1352, 1379, 1382, 1389, 1395, 1401, 1469, 1481, 1485, 1487, 1488, 1499, 1505, 1514, 1632, 1648, 1713, 3002, 3017, 3022, 3030, 3036, 3049, 3059, 3072, 3076, 3077, 3084, 3087, 3106, 3110, 3138, 3148, 3164, 3196, 3208, 3216, 3221
Zero-point energy: 9.651 eV
Entropy at 298.15 K (vibrations below 60 cm^-1 counted as 60): 655.6 J/(mol K)
Rotational constants (GHz): 0.383, 0.081, 0.075

44
O=S(=O)(c1ccccc1F)[C@H]1CS[C@@H](/C=C/[C@@H]2CCCCS2)C1
O -4.977 -0.334 2.173
S -4.059 -0.202 1.083
O -4.154 -1.078 -0.050
C -4.154 1.450 0.454
C -4.370 1.640 -0.909
C -4.497 2.925 -1.420
C -4.399 4.022 -0.571
C -4.175 3.847 0.790
C -4.057 2.561 1.283
F -3.827 2.394 2.590
C -2.405 -0.312 1.737
C -2.201 -1.702 2.338
S -0.393 -1.914 2.431
C -0.009 -0.462 1.373
C 1.097 -0.786 0.427
C 2.276 -0.162 0.448
C 3.429 -0.445 -0.464
C 3.160 -1.463 -1.560
C 4.354 -1.640 -2.494
C 5.611 -2.128 -1.781
C 6.060 -1.169 -0.690
S 4.811 -0.973 0.603
C -1.327 -0.122 0.682
H -4.444 0.768 -1.542
H -4.673 3.069 -2.476
H -4.495 5.023 -0.967
H -4.093 4.682 1.470
H -2.340 0.452 2.513
H -2.629 -2.467 1.692
H -2.637 -1.780 3.329
H 0.294 0.360 2.023
H 0.894 -1.579 -0.284
H 2.449 0.608 1.194
H 3.742 0.499 -0.923
H 2.295 -1.133 -2.142
H 2.903 -2.421 -1.102
H 4.570 -0.685 -2.982
H 4.090 -2.342 -3.285
H 6.419 -2.243 -2.507
H 5.426 -3.109 -1.337
H 6.293 -0.188 -1.110
H 6.950 -1.534 -0.181
H -1.505 -0.817 -0.141
H -1.303 0.893 0.283

O=S(=O)(c1ccccc1S)[C@H]1CCc2[nH]ccc2C1, C14H15NO2S2:

Vibrational wavenumbers, cm⁻¹: 31, 40, 43, 79, 128, 146, 180, 203, 212, 241, 263, 270, 275, 281, 327, 360, 372, 402, 439, 456, 460, 470, 506, 512, 560, 610, 632, 649, 671, 683, 717, 723, 732, 764, 772, 802, 851, 887, 889, 914, 922, 942, 949, 983, 1008, 1011, 1058, 1069, 1074, 1083, 1109, 1116, 1131, 1152, 1162, 1178, 1181, 1188, 1208, 1244, 1247, 1286, 1289, 1305, 1310, 1330, 1350, 1365, 1378, 1400, 1448, 1466, 1491, 1491, 1494, 1505, 1514, 1528, 1607, 1630, 1644, 2671, 3018, 3031, 3048, 3056, 3067, 3080, 3115, 3186, 3198, 3208, 3218, 3246, 3274, 3685
Zero-point energy: 7.284 eV
Entropy at 298.15 K (vibrations below 60 cm^-1 counted as 60): 542.1 J/(mol K)
Rotational constants (GHz): 0.528, 0.213, 0.198

34
O=S(=O)(c1ccccc1S)[C@H]1CCc2[nH]ccc2C1
O -0.211 -2.746 0.710
S -0.980 -1.556 0.938
O -1.817 -1.482 2.108
C -1.973 -1.275 -0.503
C -1.722 -2.110 -1.592
C -2.414 -1.941 -2.782
C -3.360 -0.927 -2.881
C -3.625 -0.105 -1.796
C -2.941 -0.262 -0.586
S -3.360 0.892 0.680
C 0.134 -0.162 0.967
C 1.029 -0.307 2.202
C 1.858 0.963 2.409
C 2.441 1.369 1.100
N 3.461 2.265 0.920
C 3.725 2.399 -0.420
C 2.863 1.581 -1.105
C 2.046 0.928 -0.138
C 0.943 -0.067 -0.329
H -0.977 -2.884 -1.481
H -2.214 -2.592 -3.620
H -3.907 -0.782 -3.802
H -4.381 0.664 -1.870
H -2.987 0.127 1.716
H -0.512 0.714 1.077
H 0.421 -0.509 3.083
H 1.692 -1.160 2.049
H 2.639 0.768 3.146
H 1.225 1.756 2.816
H 3.946 2.744 1.654
H 4.500 3.057 -0.771
H 2.822 1.465 -2.175
H 1.344 -1.054 -0.573
H 0.293 0.232 -1.152

O=S(=O)(c1ccccn1)[C@H]1CNCC[C@@H]2C[C@H]21, C12H16N2O2S:

Vibrational wavenumbers, cm⁻¹: 36, 42, 59, 109, 143, 163, 205, 235, 244, 258, 302, 311, 360, 367, 389, 406, 415, 452, 487, 499, 548, 587, 618, 630, 691, 747, 753, 758, 789, 812, 837, 865, 878, 922, 932, 958, 988, 989, 1005, 1009, 1021, 1042, 1056, 1062, 1078, 1106, 1119, 1129, 1147, 1157, 1162, 1164, 1182, 1197, 1238, 1248, 1273, 1280, 1286, 1310, 1317, 1339, 1355, 1362, 1377, 1396, 1415, 1454, 1462, 1482, 1491, 1491, 1500, 1502, 1518, 1616, 1628, 2957, 2997, 3034, 3079, 3086, 3092, 3111, 3139, 3145, 3167, 3184, 3198, 3214, 3223, 3232, 3573
Zero-point energy: 7.451 eV
Entropy at 298.15 K (vibrations below 60 cm^-1 counted as 60): 503.8 J/(mol K)
Rotational constants (GHz): 0.899, 0.297, 0.271

33
O=S(=O)(c1ccccn1)[C@H]1CNCC[C@@H]2C[C@H]21
O 1.010 1.978 0.022
S 0.103 1.437 1.000
O -0.645 2.331 1.835
C 1.068 0.358 2.046
C 2.449 0.489 2.056
C 3.158 -0.327 2.928
C 2.457 -1.229 3.717
C 1.071 -1.281 3.609
N 0.372 -0.495 2.790
C -1.035 0.324 0.221
C -2.038 1.148 -0.630
N -2.685 0.303 -1.642
C -2.105 0.329 -2.995
C -0.877 -0.580 -3.156
C 0.048 -0.210 -2.035
C 0.983 -1.016 -1.173
C -0.412 -0.694 -0.698
H 2.928 1.204 1.404
H 4.235 -0.264 2.986
H 2.969 -1.885 4.406
H 0.497 -1.978 4.205
H -1.541 -0.160 1.057
H -1.505 1.984 -1.098
H -2.798 1.570 0.023
H -3.652 0.578 -1.708
H -1.809 1.352 -3.268
H -2.887 0.019 -3.689
H -1.173 -1.627 -3.079
H -0.445 -0.420 -4.147
H 0.330 0.837 -2.034
H 1.829 -0.468 -0.783
H 1.168 -2.059 -1.388
H -1.068 -1.548 -0.782